Computed enthalpies of isomers of C9H14O (isolated molecules, 298.15 K, ±0.2 kcal/mol)

isomer,ΔH relative to the lowest isomer listed (kcal/mol)
C=C(C)/C=C/[C@H](O)C(=C)C,0.0
C=C(C)/C=C\[C@H](O)C(=C)C,4.0